Conformers of CS(=O)(=O)[C@H](CC1CCCCC1)Oc1nonc1N, calculated (gas phase, atoms numbered as in the SMILES, hydrogens last, ±0.4 kJ/mol):

| conformer | shape | relative energy (kJ/mol) |
| --- | --- | --- |
| 1 | C1-S2-C5-C6 179°; S2-C5-C6-C7 178°; C5-C6-C7-C8 178°; S2-C5-O13-C14 -104°; C5-O13-C14-N15 4°; C6 on C7 axial | 0.0 |
| 2 | C1-S2-C5-C6 176°; S2-C5-C6-C7 179°; C5-C6-C7-C8 180°; S2-C5-O13-C14 -105°; C5-O13-C14-N15 5°; C6 on C7 axial | 0.7 |
| 3 | C1-S2-C5-C6 176°; S2-C5-C6-C7 156°; C5-C6-C7-C8 56°; S2-C5-O13-C14 -102°; C5-O13-C14-N15 7°; C6 on C7 axial | 2.9 |
| 4 | C1-S2-C5-C6 -168°; S2-C5-C6-C7 -53°; C5-C6-C7-C8 -61°; S2-C5-O13-C14 -101°; C5-O13-C14-N15 2°; C6 on C7 equatorial | 3.8 |
| 5 | C1-S2-C5-C6 168°; S2-C5-C6-C7 67°; C5-C6-C7-C8 -106°; S2-C5-O13-C14 -104°; C5-O13-C14-N15 3°; C6 on C7 equatorial | 7.8 |